Torsional profiles, calculated (gas phase, the rest relaxed at each angle, atoms numbered as in the SMILES, hydrogens last, ±0.1 kcal/mol)

C[SiH2]C=O

C1-Si2-C3-O4 angle (degrees): torsional energy (kcal/mol)
-120: 1.1
-60: 0.9
0: 0.0
60: 0.9
120: 1.1
180: 1.4

O=C(CF)C1CC1

O1-C2-C3-F4 angle (degrees): torsional energy (kcal/mol)
-120: 2.0
-60: 4.6
0: 1.4
60: 4.6
120: 2.0
180: 0.0

COC[C@@H]1C=CC=CC1=O

C1-O2-C3-C4 angle (degrees): torsional energy (kcal/mol)
-120: 2.0
-60: 1.2
0: 8.9
60: 4.4
120: 2.1
180: 0.0

CC(=O)CC=C=O

C2-C4-C5-C6 angle (degrees): torsional energy (kcal/mol)
-120: 1.6
-60: 2.4
0: 0.0
60: 2.4
120: 1.6
180: 1.6